Deprotonation enthalpy by substituent, computed (gas phase, 298.15 K, ±2 kJ/mol):

| substituent | molecule | product | deprotonation enthalpy (kJ/mol) |
| --- | --- | --- | --- |
| vinyl | C=CCNC(=O)OCC(C)=O | C=CC[N-]C(=O)OCC(C)=O | 1465 |
| dimethylamino | CC(=O)COC(=O)NCN(C)C | CC(=O)COC(=O)[N-]CN(C)C | 1464 |
| acetyl | CC(=O)CNC(=O)OCC(C)=O | CC(=O)C[N-]C(=O)OCC(C)=O | 1439 |
| formyl | CC(=O)COC(=O)NCC=O | CC(=O)COC(=O)[N-]CC=O | 1438 |
| ethyl | CCCNC(=O)OCC(C)=O | CCC[N-]C(=O)OCC(C)=O | 1474 |
| carbamoyl | CC(=O)COC(=O)NCC(N)=O | CC(=O)COC(=O)[N-]CC(N)=O | 1429 |
| hydroxy | CC(=O)COC(=O)NCO | CC(=O)COC(=O)[N-]CO | 1456 |
| methylthio | CSCNC(=O)OCC(C)=O | CSC[N-]C(=O)OCC(C)=O | 1451 |
| carboxy | CC(=O)COC(=O)NCC(=O)O | CC(=O)COC(=O)[N-]CC(=O)O | 1418 |
| isopropyl | CC(=O)COC(=O)NCC(C)C | CC(=O)COC(=O)[N-]CC(C)C | 1471 |
| aminomethyl | CC(=O)COC(=O)NCCN | CC(=O)COC(=O)[N-]CCN | 1460 |
| amino | CC(=O)COC(=O)NCN | CC(=O)COC(=O)[N-]CN | 1467 |

| substituent | molecule | product | deprotonation enthalpy (kJ/mol) |
| --- | --- | --- | --- |
| formyl | CC(C)(S)CC=O | CC(C)(S)[CH-]C=O | 1490 |
| methoxycarbonyl | COC(=O)CC(C)(C)S | COC(=O)[CH-]C(C)(C)S | 1514 |
| carbamoyl | CC(C)(S)CC(N)=O | CC(C)(S)[CH-]C(N)=O | 1524 |
| nitro | CC(C)(S)C[N+](=O)[O-] | CC(C)(S)[CH-][N+](=O)[O-] | 1450 |
| acetyl | CC(=O)CC(C)(C)S | CC(=O)[CH-]C(C)(C)S | 1487 |
| carboxy | CC(C)(S)CC(=O)O | CC(C)(S)[CH-]C(=O)O | 1502 |
| cyano | CC(C)(S)CC#N | CC(C)(S)[CH-]C#N | 1522 |
| methylsulfonyl | CC(C)(S)CS(C)(=O)=O | CC(C)(S)[CH-]S(C)(=O)=O | 1500 |

| substituent | molecule | product | deprotonation enthalpy (kJ/mol) |
| --- | --- | --- | --- |
| acetyl | CC(=O)CNC(=O)c1cccc(C(C)(C)C)c1 | CC(=O)[CH-]NC(=O)c1cccc(C(C)(C)C)c1 | 1464 |
| formyl | CC(C)(C)c1cccc(C(=O)NCC=O)c1 | CC(C)(C)c1cccc(C(=O)N[CH-]C=O)c1 | 1453 |
| nitro | CC(C)(C)c1cccc(C(=O)NC[N+](=O)[O-])c1 | CC(C)(C)c1cccc(C(=O)N[CH-][N+](=O)[O-])c1 | 1432 |
| cyano | CC(C)(C)c1cccc(C(=O)NCC#N)c1 | CC(C)(C)c1cccc(C(=O)N[CH-]C#N)c1 | 1493 |
| carbamoyl | CC(C)(C)c1cccc(C(=O)NCC(N)=O)c1 | CC(C)(C)c1cccc(C(=O)N[CH-]C(N)=O)c1 | 1505 |
| methylsulfonyl | CC(C)(C)c1cccc(C(=O)NCS(C)(=O)=O)c1 | CC(C)(C)c1cccc(C(=O)N[CH-]S(C)(=O)=O)c1 | 1502 |
| carboxy | CC(C)(C)c1cccc(C(=O)NCC(=O)O)c1 | CC(C)(C)c1cccc(C(=O)N[CH-]C(=O)O)c1 | 1480 |
| methoxycarbonyl | COC(=O)CNC(=O)c1cccc(C(C)(C)C)c1 | COC(=O)[CH-]NC(=O)c1cccc(C(C)(C)C)c1 | 1492 |